Distorted molecules: computed positions (Å), relaxed positions (Å), forces (eV/Å, ±0.009) and work on the way back, half of force times distance (eV); atoms in the order of the SMILES, hydrogens last

**CO[C@H](C=O)/C=C/NC(C)=O**

atom x y z x0 y0 z0 Fx Fy Fz work
C1 0.47 -3.02 0.50 0.47 -3.02 0.50 0.01 0.01 -0.03 0.00
O2 0.61 -2.34 1.73 0.61 -2.34 1.73 0.01 0.11 0.00 0.00
C3 1.04 -1.00 1.57 1.04 -1.00 1.57 0.05 -0.02 -0.25 0.00
C4 1.46 -0.56 2.96 1.46 -0.56 2.96 -0.06 0.05 0.00 0.00
O5 1.35 0.56 3.38 1.35 0.56 3.38 0.02 0.00 0.00 0.00
C6 0.00 -0.10 0.98 0.00 -0.10 0.98 -1.90 -2.50 6.71 0.00
C7 -0.02 0.49 -0.10 0.15 0.45 -0.23 8.05 0.35 -9.44 1.29
N8 -0.78 1.30 -0.82 -0.78 1.30 -0.82 -3.26 1.47 0.91 0.00
C9 -0.61 1.81 -2.08 -0.61 1.81 -2.08 0.62 -0.21 -0.37 0.00
C10 -1.73 2.69 -2.57 -1.73 2.69 -2.57 0.00 -0.02 0.11 0.00
O11 0.36 1.54 -2.76 0.36 1.54 -2.76 -0.18 0.06 0.11 0.00
H12 1.43 -3.04 -0.04 1.43 -3.04 -0.04 -0.01 0.00 0.00 0.00
H13 -0.28 -2.56 -0.14 -0.28 -2.56 -0.14 0.00 0.00 0.00 0.00
H14 0.17 -4.04 0.74 0.17 -4.04 0.74 0.00 0.00 0.00 0.00
H15 1.94 -0.97 0.94 1.94 -0.97 0.94 -0.02 0.03 -0.05 0.00
H16 1.88 -1.37 3.58 1.88 -1.37 3.58 0.00 0.00 -0.03 0.00
H17 -0.88 0.09 1.58 -0.88 0.09 1.58 -0.10 -0.33 0.77 0.00
H18 1.02 0.29 -0.84 1.02 0.29 -0.84 -2.75 0.48 2.03 0.00
H19 -1.60 1.56 -0.30 -1.60 1.56 -0.30 -0.52 0.54 -0.47 0.00
H20 -2.31 2.14 -3.31 -2.31 2.14 -3.31 0.01 -0.01 0.01 0.00
H21 -1.29 3.55 -3.07 -1.29 3.55 -3.07 0.02 -0.01 0.00 0.00
H22 -2.39 3.02 -1.77 -2.39 3.02 -1.77 0.01 -0.01 -0.01 0.00

Sum of the work: 1.29 eV. Energy above the relaxed shape: 1.41 eV

**C=C(C)/C=C\[C@H]1C[C@@H]1COC**

atom x y z x0 y0 z0 Fx Fy Fz work
C1 -0.03 0.63 3.94 -0.03 0.55 3.98 1.14 -1.63 0.52 0.08
C2 -0.29 0.33 2.69 -0.23 0.26 2.68 1.73 -2.93 -1.55 0.16
C3 0.52 -0.76 1.96 0.58 -0.81 2.01 1.90 0.38 1.11 0.08
C4 -1.31 0.97 1.91 -1.21 1.06 1.94 3.02 -1.11 3.45 0.15
C5 -1.51 1.06 0.68 -1.62 0.97 0.66 -1.63 -3.49 -7.51 0.32
C6 -1.28 0.01 -0.41 -1.24 0.01 -0.39 1.86 0.16 -1.36 0.02
C7 -2.08 -0.03 -1.71 -2.06 -0.04 -1.66 1.12 0.36 0.60 0.02
C8 -0.56 0.54 -1.82 -0.68 0.54 -1.69 -10.88 4.51 6.63 1.08
C9 0.36 -0.18 -2.35 0.42 -0.22 -2.34 7.96 -6.18 -2.76 0.35
O10 1.61 0.06 -1.62 1.63 0.02 -1.66 1.32 -0.77 -1.29 0.05
C11 2.75 -0.61 -2.31 2.71 -0.64 -2.27 -1.30 0.59 -0.22 0.01
H12 0.70 0.03 4.54 0.70 0.01 4.57 -0.62 0.92 -0.59 -0.02
H13 -0.64 1.35 4.37 -0.60 1.32 4.47 -0.88 1.42 1.35 0.03
H14 -0.08 -1.62 1.75 -0.04 -1.66 1.74 -0.59 -0.41 -0.73 0.00
H15 1.10 -0.38 1.10 1.06 -0.44 1.10 -0.97 -0.18 0.03 0.02
H16 1.35 -1.20 2.57 1.35 -1.17 2.69 -0.82 0.68 0.15 0.02
H17 -1.61 1.78 2.38 -1.65 1.86 2.52 -2.20 3.79 2.82 0.39
H18 -2.29 1.66 0.31 -2.33 1.72 0.34 -0.83 1.75 -0.14 0.07
H19 -0.81 -0.93 -0.09 -0.81 -0.93 -0.08 -0.38 0.45 -0.24 0.00
H20 -2.29 -1.08 -2.18 -2.21 -1.01 -2.12 0.32 2.21 0.89 0.12
H21 -2.90 0.74 -1.70 -2.89 0.64 -1.73 0.91 -1.09 -0.58 0.07
H22 -0.48 1.63 -1.74 -0.60 1.62 -1.77 -0.02 -0.27 -0.53 0.01
H23 0.17 -1.30 -2.30 0.19 -1.30 -2.32 0.06 1.08 -0.36 0.00
H24 0.61 0.12 -3.35 0.53 0.07 -3.40 -0.03 -0.21 -1.18 0.04
H25 2.52 -1.71 -2.27 2.56 -1.72 -2.29 0.72 0.85 -0.01 0.01
H26 2.87 -0.32 -3.44 2.86 -0.29 -3.30 -0.32 -0.27 2.19 0.15
H27 3.63 -0.29 -1.71 3.60 -0.41 -1.69 -0.60 -0.61 -0.70 0.04

Sum of the work: 3.28 eV. Energy above the relaxed shape: 3.27 eV

**Nc1ccc([C@H](O)[C@@H](O)C[C@H]2CO2)cc1**

atom x y z x0 y0 z0 Fx Fy Fz work
N1 3.74 -0.12 -2.79 3.77 -0.15 -2.82 4.31 -0.04 -3.39 0.12
C2 2.56 0.09 -2.28 2.51 0.09 -2.25 -4.62 2.05 3.20 0.16
C3 1.59 -0.94 -2.10 1.58 -0.94 -2.12 1.47 -1.22 -1.13 0.00
C4 0.41 -0.78 -1.48 0.36 -0.70 -1.50 -3.03 4.48 0.85 0.25
C5 -0.03 0.64 -1.04 0.04 0.55 -0.99 4.43 -2.87 -0.72 0.27
C6 -1.28 0.84 -0.27 -1.26 0.79 -0.28 1.79 1.61 -0.03 -0.02
O7 -1.89 1.99 -0.80 -1.88 1.95 -0.81 -1.24 0.53 1.22 -0.02
C8 -1.08 0.99 1.25 -1.05 1.01 1.23 0.13 1.11 0.25 0.01
O9 -2.30 1.38 1.89 -2.29 1.40 1.81 1.85 2.92 -1.15 0.08
C10 -0.45 -0.17 2.00 -0.45 -0.18 1.96 0.01 -1.23 -2.97 0.07
C11 -1.25 -1.49 1.78 -1.23 -1.45 1.78 0.27 1.81 2.72 0.04
C12 -1.77 -2.24 2.96 -1.73 -2.21 2.92 0.45 -1.87 -2.52 0.03
O13 -2.64 -1.45 2.17 -2.62 -1.39 2.16 -0.21 0.45 0.01 0.01
C14 1.01 1.63 -1.16 0.97 1.58 -1.13 -2.51 -1.57 0.50 0.10
C15 2.26 1.38 -1.74 2.19 1.36 -1.75 -1.85 -2.02 -0.10 0.09
H16 4.17 0.77 -3.17 4.20 0.67 -3.21 -0.47 -1.74 0.55 0.07
H17 3.78 -0.89 -3.47 3.78 -0.91 -3.48 0.23 0.73 0.60 -0.01
H18 1.82 -1.93 -2.55 1.81 -1.92 -2.51 -0.03 0.70 0.37 0.01
H19 -0.42 -1.50 -1.50 -0.36 -1.51 -1.44 0.72 -0.18 0.14 0.03
H20 -1.86 0.02 -0.46 -1.91 -0.08 -0.42 -1.95 -2.35 -0.31 0.16
H21 -2.59 2.19 -0.14 -2.54 2.21 -0.15 0.52 0.15 -0.75 0.02
H22 -0.40 1.87 1.36 -0.39 1.87 1.34 -0.46 -0.42 -0.01 0.00
H23 -2.79 0.63 2.07 -2.77 0.59 2.04 -1.67 -2.86 0.65 0.03
H24 -0.37 0.14 2.99 -0.40 0.08 3.02 -0.01 0.13 1.90 0.02
H25 0.57 -0.26 1.57 0.57 -0.34 1.61 -0.55 -0.35 0.37 0.02
H26 -1.09 -1.95 0.87 -1.08 -1.99 0.86 0.27 -1.01 -1.45 0.03
H27 -1.91 -3.34 2.80 -1.92 -3.27 2.82 0.04 1.22 0.47 0.05
H28 -1.51 -1.89 3.91 -1.52 -1.86 3.92 0.07 0.45 1.26 0.01
H29 0.67 2.58 -0.75 0.73 2.57 -0.77 0.75 0.30 -0.31 0.02
H30 2.92 2.18 -1.82 2.90 2.17 -1.85 1.31 1.10 -0.21 -0.02

Sum of the work: 1.62 eV. Energy above the relaxed shape: 1.64 eV

**C=C(C)C(=C)CO/C=C/CN**

atom x y z x0 y0 z0 Fx Fy Fz work
C1 2.92 -0.04 -0.38 2.94 -0.03 -0.43 2.48 -1.48 -0.62 0.03
C2 2.48 1.19 -0.42 2.45 1.22 -0.44 0.02 1.38 -0.39 0.02
C3 3.44 2.33 -0.72 3.37 2.38 -0.70 -6.88 3.17 1.25 0.33
C4 1.06 1.44 -0.23 1.03 1.50 -0.20 0.18 3.56 0.51 0.11
C5 0.59 2.72 -0.16 0.54 2.75 -0.21 0.00 0.96 -0.82 0.03
C6 0.20 0.32 0.06 0.14 0.32 0.07 -3.41 0.33 -0.99 0.10
O7 -1.23 0.77 0.21 -1.19 0.75 0.26 0.78 -1.79 0.09 0.04
C8 -2.12 -0.30 0.44 -2.09 -0.24 0.52 -0.57 5.14 0.41 0.16
C9 -1.85 -1.54 0.64 -1.86 -1.55 0.64 -0.44 -2.15 -0.31 0.01
C10 -2.94 -2.49 0.88 -2.98 -2.50 0.92 -1.87 -0.84 1.53 0.07
N11 -3.05 -3.56 -0.18 -3.07 -3.49 -0.15 0.26 2.64 -0.90 0.08
H12 4.00 -0.21 -0.61 3.99 -0.22 -0.61 -0.80 -0.07 0.36 0.00
H13 2.35 -0.93 -0.23 2.32 -0.90 -0.24 -0.40 -0.26 0.17 0.00
H14 4.35 2.06 -0.90 4.39 2.03 -0.86 5.38 -1.80 -0.68 0.12
H15 3.07 2.90 -1.61 3.06 2.94 -1.58 0.21 -0.55 0.43 -0.01
H16 3.35 3.12 0.09 3.38 3.07 0.14 0.54 -1.13 -0.77 0.02
H17 1.23 3.64 -0.38 1.18 3.60 -0.40 -0.87 -1.70 0.45 0.05
H18 -0.50 2.95 -0.02 -0.51 2.93 -0.03 1.12 -0.44 0.02 0.00
H19 0.17 -0.37 -0.75 0.18 -0.38 -0.77 0.16 -0.66 -0.67 0.01
H20 0.48 -0.19 0.92 0.49 -0.21 0.96 0.49 -0.87 1.72 0.05
H21 -3.13 0.17 0.64 -3.08 0.18 0.64 1.22 -0.80 -0.59 0.03
H22 -0.90 -1.95 0.52 -0.88 -1.97 0.51 1.64 -0.51 -0.15 0.02
H23 -3.88 -1.84 1.02 -3.90 -1.93 1.08 1.02 -1.19 -0.20 0.04
H24 -2.78 -3.03 1.87 -2.77 -3.04 1.85 -0.19 0.59 -1.09 0.01
H25 -3.84 -4.13 0.01 -3.80 -4.16 0.05 -0.63 -0.54 0.39 0.00
H26 -3.34 -3.01 -1.03 -3.31 -3.04 -1.02 0.55 -0.98 0.87 0.03

Sum of the work: 1.36 eV. Energy above the relaxed shape: 1.32 eV